# Calculated conformers (gas phase, atoms numbered as in the SMILES, hydrogens last, from a machine-learned potential, ±0.4 kJ/mol)

## CC(=O)N[C@]1(N)C[C@@](N)(C(F)F)CCC[C@@H]1F

conformer: shape | energy above the lowest (kJ/mol)
- 1: C1-C2-N4-C5 -172°; C2-N4-C5-N6 -57°; N4-C5-N6-H22 48°; C7-C8-N9-H26 -74°; C7-C8-C10-F11 180°; hydrogen bond N4-H···N9 2.24 Å; hydrogen bond N6-H···O3 2.15 Å | 0.0
- 2: C1-C2-N4-C5 -175°; C2-N4-C5-N6 -52°; N4-C5-N6-H22 50°; C7-C8-N9-H26 64°; C7-C8-C10-F11 -58°; hydrogen bond N6-H···O3 2.13 Å | 12.5
- 3: C1-C2-N4-C5 171°; C2-N4-C5-N6 -41°; N4-C5-N6-H22 178°; C7-C8-N9-H26 62°; C7-C8-C10-F11 -172°; hydrogen bond N4-H···N9 2.03 Å; hydrogen bond N6-H···O3 2.12 Å | 19.4
- 4: C1-C2-N4-C5 -174°; C2-N4-C5-N6 -55°; N4-C5-N6-H22 -71°; C7-C8-N9-H26 152°; C7-C8-C10-F11 -58°; hydrogen bond N4-H···N9 2.22 Å; hydrogen bond N6-H···O3 2.16 Å | 19.5
- 5: C1-C2-N4-C5 -176°; C2-N4-C5-N6 -53°; N4-C5-N6-H22 55°; C7-C8-N9-H26 -66°; C7-C8-C10-F11 -62°; hydrogen bond N6-H···O3 2.17 Å | 23.7

## CC(=O)N[C@]1(N)C[C@H]([P@](C)CCCO)N1

- 1: C1-C2-N4-C5 170°; C2-N4-C5-N6 66°; N4-C5-N6-H20 -64°; C7-C8-P9-C10 -61°; C8-P9-C11-C12 -76° | 0.0
- 2: C1-C2-N4-C5 170°; C2-N4-C5-N6 65°; N4-C5-N6-H20 -65°; C7-C8-P9-C10 -174°; C8-P9-C11-C12 -178° | 6.1
- 3: C1-C2-N4-C5 173°; C2-N4-C5-N6 65°; N4-C5-N6-H20 -64°; C7-C8-P9-C10 -170°; C8-P9-C11-C12 -73° | 6.9
- 4: C1-C2-N4-C5 172°; C2-N4-C5-N6 66°; N4-C5-N6-H20 -170°; C7-C8-P9-C10 -175°; C8-P9-C11-C12 173°; hydrogen bond N6-H···O3 2.21 Å | 8.6
- 5: C1-C2-N4-C5 -177°; C2-N4-C5-N6 -174°; N4-C5-N6-H20 -159°; C7-C8-P9-C10 -55°; C8-P9-C11-C12 -67°; hydrogen bond N15-H···O3 2.16 Å | 11.1

## CC(=O)N[C@]1(N)C[C@H]([P@@](C)CCCO)N1

- 1: C1-C2-N4-C5 -169°; C2-N4-C5-N6 -62°; N4-C5-N6-H20 179°; C7-C8-P9-C10 -157°; C8-P9-C11-C12 101°; hydrogen bond N4-H···O14 2.11 Å; hydrogen bond N6-H···O3 2.11 Å | 0.0
- 2: C1-C2-N4-C5 170°; C2-N4-C5-N6 66°; N4-C5-N6-H20 -65°; C7-C8-P9-C10 -42°; C8-P9-C11-C12 -175° | 4.7
- 3: C1-C2-N4-C5 171°; C2-N4-C5-N6 65°; N4-C5-N6-H20 51°; C7-C8-P9-C10 84°; C8-P9-C11-C12 -176° | 4.8
- 4: C1-C2-N4-C5 173°; C2-N4-C5-N6 64°; N4-C5-N6-H20 -64°; C7-C8-P9-C10 76°; C8-P9-C11-C12 81° | 6.2
- 5: C1-C2-N4-C5 168°; C2-N4-C5-N6 67°; N4-C5-N6-H20 50°; C7-C8-P9-C10 86°; C8-P9-C11-C12 -52° | 9.5

## CC(=O)N[C@]1(N)C[C@@H]([P@](C)CCCO)N1

- 1: C1-C2-N4-C5 172°; C2-N4-C5-N6 66°; N4-C5-N6-H20 -65°; C7-C8-P9-C10 27°; C8-P9-C11-C12 173° | 0.0
- 2: C1-C2-N4-C5 179°; C2-N4-C5-N6 64°; N4-C5-N6-H20 -56°; C7-C8-P9-C10 -74°; C8-P9-C11-C12 -67°; hydrogen bond N6-H···O3 2.26 Å | 3.1
- 3: C1-C2-N4-C5 176°; C2-N4-C5-N6 65°; N4-C5-N6-H20 -67°; C7-C8-P9-C10 165°; C8-P9-C11-C12 -179° | 5.2
- 4: C1-C2-N4-C5 176°; C2-N4-C5-N6 66°; N4-C5-N6-H20 48°; C7-C8-P9-C10 -67°; C8-P9-C11-C12 -68° | 6.1
- 5: C1-C2-N4-C5 175°; C2-N4-C5-N6 65°; N4-C5-N6-H20 50°; C7-C8-P9-C10 168°; C8-P9-C11-C12 -171° | 7.2

## CC(=O)N[C@]1(N)Cc2cc(NC(C)(C)C)cnc2[C@H]1OC(F)(F)F

- 1: C1-C2-N4-C5 -180°; C2-N4-C5-N6 -179°; N4-C5-N6-H29 -158°; C9-C10-N11-C12 -103°; C10-N11-C12-C13 175° | 0.0
- 2: C1-C2-N4-C5 -179°; C2-N4-C5-N6 -179°; N4-C5-N6-H29 85°; C9-C10-N11-C12 -104°; C10-N11-C12-C13 55° | 0.1
- 3: C1-C2-N4-C5 -179°; C2-N4-C5-N6 -180°; N4-C5-N6-H29 -158°; C9-C10-N11-C12 -153°; C10-N11-C12-C13 162° | 0.1
- 4: C1-C2-N4-C5 -175°; C2-N4-C5-N6 60°; N4-C5-N6-H29 63°; C9-C10-N11-C12 -30°; C10-N11-C12-C13 -44° | 2.6
- 5: C1-C2-N4-C5 176°; C2-N4-C5-N6 -57°; N4-C5-N6-H29 175°; C9-C10-N11-C12 -20°; C10-N11-C12-C13 -169°; hydrogen bond N6-H···O3 2.21 Å | 5.8

## CC(=O)N[C@]1(N)Cc2cccc(S(=O)(=O)c3ccnnc3)c21

- 1: C1-C2-N4-C5 -170°; C2-N4-C5-N6 65°; N4-C5-N6-H27 47°; C11-C12-S13-O14 -165°; C12-S13-C16-C17 55° | 0.0
- 2: C1-C2-N4-C5 -172°; C2-N4-C5-N6 67°; N4-C5-N6-H27 -62°; C11-C12-S13-O14 -151°; C12-S13-C16-C17 -102°; hydrogen bond N4-H···O14 2.11 Å | 1.1
- 3: C1-C2-N4-C5 -172°; C2-N4-C5-N6 -177°; N4-C5-N6-H27 -166°; C11-C12-S13-O14 8°; C12-S13-C16-C17 -126° | 3.9
- 4: C1-C2-N4-C5 173°; C2-N4-C5-N6 -175°; N4-C5-N6-H27 -57°; C11-C12-S13-O14 150°; C12-S13-C16-C17 23° | 6.0
- 5: C1-C2-N4-C5 -175°; C2-N4-C5-N6 65°; N4-C5-N6-H27 -63°; C11-C12-S13-O14 -16°; C12-S13-C16-C17 -69°; hydrogen bond N4-H···O15 2.20 Å | 6.7